**Bond dissociation enthalpies, calculated (isolated molecules, 298.15 K, some bonds left out, machine-learned potential, ±3 kJ/mol)**

COC1C(C)C1(B(O)O)N(C)c1ccc2ccccc2c1

{"bond": "C-O", "radicals_formed": "methoxy radical, C[O] + CC1[CH]C1(B(O)O)N(C)c1ccc2ccccc2c1", "bond_dissociation_enthalpy_kj_per_mol": 407.2}
{"bond": "C-C", "radicals_formed": "COC1[CH]C1(B(O)O)N(C)c1ccc2ccccc2c1 + methyl radical, [CH3]", "bond_dissociation_enthalpy_kj_per_mol": 420.1}
{"bond": "C-B", "radicals_formed": "COC1[C](N(C)c2ccc3ccccc3c2)C1C + O[B]O", "bond_dissociation_enthalpy_kj_per_mol": 437.1}
{"bond": "B-O", "radicals_formed": "COC1C(C)C1([B]O)N(C)c1ccc2ccccc2c1 + hydroxyl radical, [OH]", "bond_dissociation_enthalpy_kj_per_mol": 633.6}
{"bond": "C-N", "radicals_formed": "COC1[C](B(O)O)C1C + C[N]c1ccc2ccccc2c1", "bond_dissociation_enthalpy_kj_per_mol": 328.4}
{"bond": "C-N", "radicals_formed": "COC1C(C)C1([N]c1ccc2ccccc2c1)B(O)O + methyl radical, [CH3]", "bond_dissociation_enthalpy_kj_per_mol": 288.3}
{"bond": "C-N", "radicals_formed": "C[N]C1(B(O)O)C(C)C1OC + [c]1ccc2ccccc2c1", "bond_dissociation_enthalpy_kj_per_mol": 389.9}
{"bond": "C-H", "radicals_formed": "[CH2]OC1C(C)C1(B(O)O)N(C)c1ccc2ccccc2c1 + hydrogen atom, [H]", "bond_dissociation_enthalpy_kj_per_mol": 413.6}
{"bond": "C-H", "radicals_formed": "CO[C]1C(C)C1(B(O)O)N(C)c1ccc2ccccc2c1 + hydrogen atom, [H]", "bond_dissociation_enthalpy_kj_per_mol": 437.2}
{"bond": "C-H", "radicals_formed": "COC1[C](C)C1(B(O)O)N(C)c1ccc2ccccc2c1 + hydrogen atom, [H]", "bond_dissociation_enthalpy_kj_per_mol": 445.7}
{"bond": "C-H", "radicals_formed": "[CH2]C1C(OC)C1(B(O)O)N(C)c1ccc2ccccc2c1 + hydrogen atom, [H]", "bond_dissociation_enthalpy_kj_per_mol": 414.3}
{"bond": "O-H", "radicals_formed": "COC1C(C)C1(B([O])O)N(C)c1ccc2ccccc2c1 + hydrogen atom, [H]", "bond_dissociation_enthalpy_kj_per_mol": 458.2}
{"bond": "C-H", "radicals_formed": "[CH2]N(c1ccc2ccccc2c1)C1(B(O)O)C(C)C1OC + hydrogen atom, [H]", "bond_dissociation_enthalpy_kj_per_mol": 391.5}
{"bond": "C-H", "radicals_formed": "COC1C(C)C1(B(O)O)N(C)c1[c]cc2ccccc2c1 + hydrogen atom, [H]", "bond_dissociation_enthalpy_kj_per_mol": 467.9}
{"bond": "C-H", "radicals_formed": "COC1C(C)C1(B(O)O)N(C)c1c[c]c2ccccc2c1 + hydrogen atom, [H]", "bond_dissociation_enthalpy_kj_per_mol": 474.0}
{"bond": "C-H", "radicals_formed": "COC1C(C)C1(B(O)O)N(C)c1ccc2[c]cccc2c1 + hydrogen atom, [H]", "bond_dissociation_enthalpy_kj_per_mol": 474.5}
{"bond": "C-H", "radicals_formed": "COC1C(C)C1(B(O)O)N(C)c1ccc2c[c]ccc2c1 + hydrogen atom, [H]", "bond_dissociation_enthalpy_kj_per_mol": 475.1}
{"bond": "C-H", "radicals_formed": "COC1C(C)C1(B(O)O)N(C)c1ccc2cc[c]cc2c1 + hydrogen atom, [H]", "bond_dissociation_enthalpy_kj_per_mol": 473.1}
{"bond": "C-H", "radicals_formed": "COC1C(C)C1(B(O)O)N(C)c1ccc2ccc[c]c2c1 + hydrogen atom, [H]", "bond_dissociation_enthalpy_kj_per_mol": 474.9}
{"bond": "C-H", "radicals_formed": "COC1C(C)C1(B(O)O)N(C)c1[c]c2ccccc2cc1 + hydrogen atom, [H]", "bond_dissociation_enthalpy_kj_per_mol": 472.0}

COC1C(C)CC1C(=O)Nc1cc(CO)c2conc2c1

{"bond": "C-O", "radicals_formed": "methyl radical, [CH3] + CC1CC(C(=O)Nc2cc(CO)c3conc3c2)C1[O]", "bond_dissociation_enthalpy_kj_per_mol": 343.4}
{"bond": "C-O", "radicals_formed": "methoxy radical, C[O] + CC1[CH]C(C(=O)Nc2cc(CO)c3conc3c2)C1", "bond_dissociation_enthalpy_kj_per_mol": 379.8}
{"bond": "C-C", "radicals_formed": "COC1[CH]CC1C(=O)Nc1cc(CO)c2conc2c1 + methyl radical, [CH3]", "bond_dissociation_enthalpy_kj_per_mol": 385.9}
{"bond": "C-C", "radicals_formed": "COC1[CH]CC1C + O=[C]Nc1cc(CO)c2conc2c1", "bond_dissociation_enthalpy_kj_per_mol": 385.5}
{"bond": "C-N", "radicals_formed": "COC1C(C)CC1[C]=O + [NH]c1cc(CO)c2conc2c1", "bond_dissociation_enthalpy_kj_per_mol": 343.2}
{"bond": "C-N", "radicals_formed": "COC1C(C)CC1C([NH])=O + OCc1c[c]cc2nocc12", "bond_dissociation_enthalpy_kj_per_mol": 463.2}
{"bond": "C-C", "radicals_formed": "COC1C(C)CC1C(=O)Nc1c[c]c2conc2c1 + [CH2]O", "bond_dissociation_enthalpy_kj_per_mol": 421.4}
{"bond": "C-O", "radicals_formed": "[CH2]c1cc(NC(=O)C2CC(C)C2OC)cc2nocc12 + hydroxyl radical, [OH]", "bond_dissociation_enthalpy_kj_per_mol": 330.1}
{"bond": "C-H", "radicals_formed": "[CH2]OC1C(C)CC1C(=O)Nc1cc(CO)c2conc2c1 + hydrogen atom, [H]", "bond_dissociation_enthalpy_kj_per_mol": 404.7}
{"bond": "C-H", "radicals_formed": "CO[C]1C(C)CC1C(=O)Nc1cc(CO)c2conc2c1 + hydrogen atom, [H]", "bond_dissociation_enthalpy_kj_per_mol": 402.4}
{"bond": "C-H", "radicals_formed": "COC1[C](C)CC1C(=O)Nc1cc(CO)c2conc2c1 + hydrogen atom, [H]", "bond_dissociation_enthalpy_kj_per_mol": 417.9}
{"bond": "C-H", "radicals_formed": "[CH2]C1CC(C(=O)Nc2cc(CO)c3conc3c2)C1OC + hydrogen atom, [H]", "bond_dissociation_enthalpy_kj_per_mol": 416.7}
{"bond": "C-H", "radicals_formed": "COC1C(C)[CH]C1C(=O)Nc1cc(CO)c2conc2c1 + hydrogen atom, [H]", "bond_dissociation_enthalpy_kj_per_mol": 428.1}
{"bond": "C-H", "radicals_formed": "COC1[C](C(=O)Nc2cc(CO)c3conc3c2)CC1C + hydrogen atom, [H]", "bond_dissociation_enthalpy_kj_per_mol": 392.1}
{"bond": "N-H", "radicals_formed": "COC1C(C)CC1C(=O)[N]c1cc(CO)c2conc2c1 + hydrogen atom, [H]", "bond_dissociation_enthalpy_kj_per_mol": 396.8}
{"bond": "C-H", "radicals_formed": "COC1C(C)CC1C(=O)Nc1[c]c(CO)c2conc2c1 + hydrogen atom, [H]", "bond_dissociation_enthalpy_kj_per_mol": 474.8}
{"bond": "C-H", "radicals_formed": "COC1C(C)CC1C(=O)Nc1cc([CH]O)c2conc2c1 + hydrogen atom, [H]", "bond_dissociation_enthalpy_kj_per_mol": 337.8}
{"bond": "O-H", "radicals_formed": "COC1C(C)CC1C(=O)Nc1cc(C[O])c2conc2c1 + hydrogen atom, [H]", "bond_dissociation_enthalpy_kj_per_mol": 440.1}
{"bond": "C-H", "radicals_formed": "COC1C(C)CC1C(=O)Nc1cc(CO)c2[c]onc2c1 + hydrogen atom, [H]", "bond_dissociation_enthalpy_kj_per_mol": 494.5}
{"bond": "C-H", "radicals_formed": "COC1C(C)CC1C(=O)Nc1[c]c2nocc2c(CO)c1 + hydrogen atom, [H]", "bond_dissociation_enthalpy_kj_per_mol": 485.2}

COC1C(C)CCCCC1OC(F)(F)F

{"bond": "C-O", "radicals_formed": "methyl radical, [CH3] + CC1CCCCC(OC(F)(F)F)C1[O]", "bond_dissociation_enthalpy_kj_per_mol": 348.5}
{"bond": "C-O", "radicals_formed": "methoxy radical, C[O] + CC1[CH]C(OC(F)(F)F)CCCC1", "bond_dissociation_enthalpy_kj_per_mol": 349.5}
{"bond": "C-C", "radicals_formed": "COC1[CH]CCCCC1OC(F)(F)F + methyl radical, [CH3]", "bond_dissociation_enthalpy_kj_per_mol": 366.9}
{"bond": "C-O", "radicals_formed": "COC1[CH]CCCCC1C + [O]C(F)(F)F", "bond_dissociation_enthalpy_kj_per_mol": 412.3}
{"bond": "C-O", "radicals_formed": "COC1C(C)CCCCC1[O] + F[C](F)F", "bond_dissociation_enthalpy_kj_per_mol": 439.4}
{"bond": "C-F", "radicals_formed": "COC1C(C)CCCCC1O[C](F)F + fluorine atom, [F]", "bond_dissociation_enthalpy_kj_per_mol": 536.7}
{"bond": "C-H", "radicals_formed": "[CH2]OC1C(C)CCCCC1OC(F)(F)F + hydrogen atom, [H]", "bond_dissociation_enthalpy_kj_per_mol": 406.5}
{"bond": "C-H", "radicals_formed": "CO[C]1C(C)CCCCC1OC(F)(F)F + hydrogen atom, [H]", "bond_dissociation_enthalpy_kj_per_mol": 395.3}
{"bond": "C-H", "radicals_formed": "COC1[C](C)CCCCC1OC(F)(F)F + hydrogen atom, [H]", "bond_dissociation_enthalpy_kj_per_mol": 395.8}
{"bond": "C-H", "radicals_formed": "[CH2]C1CCCCC(OC(F)(F)F)C1OC + hydrogen atom, [H]", "bond_dissociation_enthalpy_kj_per_mol": 429.8}
{"bond": "C-H", "radicals_formed": "COC1C(C)[CH]CCCC1OC(F)(F)F + hydrogen atom, [H]", "bond_dissociation_enthalpy_kj_per_mol": 406.6}
{"bond": "C-H", "radicals_formed": "COC1C(C)C[CH]CCC1OC(F)(F)F + hydrogen atom, [H]", "bond_dissociation_enthalpy_kj_per_mol": 406.9}
{"bond": "C-H", "radicals_formed": "COC1C(C)CC[CH]CC1OC(F)(F)F + hydrogen atom, [H]", "bond_dissociation_enthalpy_kj_per_mol": 404.9}
{"bond": "C-H", "radicals_formed": "COC1C(C)CCC[CH]C1OC(F)(F)F + hydrogen atom, [H]", "bond_dissociation_enthalpy_kj_per_mol": 407.8}
{"bond": "C-H", "radicals_formed": "COC1[C](OC(F)(F)F)CCCCC1C + hydrogen atom, [H]", "bond_dissociation_enthalpy_kj_per_mol": 403.7}

COC1C(N)(C#CS)C1(CO)Sc1cc(C(=O)OCCO)no1

{"bond": "C-O", "radicals_formed": "methoxy radical, C[O] + NC1(C#CS)[CH]C1(CO)Sc1cc(C(=O)OCCO)no1", "bond_dissociation_enthalpy_kj_per_mol": 394.4}
{"bond": "C-N", "radicals_formed": "COC1[C](C#CS)C1(CO)Sc1cc(C(=O)OCCO)no1 + amino radical, [NH2]", "bond_dissociation_enthalpy_kj_per_mol": 354.2}
{"bond": "C-C", "radicals_formed": "COC1[C](N)C1(CO)Sc1cc(C(=O)OCCO)no1 + [C]#CS", "bond_dissociation_enthalpy_kj_per_mol": 491.4}
{"bond": "C-S", "radicals_formed": "[C]#CC1(N)C(OC)C1(CO)Sc1cc(C(=O)OCCO)no1 + sulfanyl radical, [SH]", "bond_dissociation_enthalpy_kj_per_mol": 448.9}
{"bond": "C-C", "radicals_formed": "COC1[C](Sc2cc(C(=O)OCCO)no2)C1(N)C#CS + [CH2]O", "bond_dissociation_enthalpy_kj_per_mol": 378.9}
{"bond": "C-O", "radicals_formed": "[CH2]C1(Sc2cc(C(=O)OCCO)no2)C(OC)C1(N)C#CS + hydroxyl radical, [OH]", "bond_dissociation_enthalpy_kj_per_mol": 396.5}
{"bond": "C-S", "radicals_formed": "COC1[C](CO)C1(N)C#CS + O=C(OCCO)c1cc([S])on1", "bond_dissociation_enthalpy_kj_per_mol": 324.7}
{"bond": "C-C", "radicals_formed": "COC1C(N)(C#CS)C1(CO)Sc1c[c]no1 + O=[C]OCCO", "bond_dissociation_enthalpy_kj_per_mol": 453.4}
{"bond": "C-O", "radicals_formed": "COC1C(N)(C#CS)C1(CO)Sc1cc([C]=O)no1 + [O]CCO", "bond_dissociation_enthalpy_kj_per_mol": 423.7}
{"bond": "C-O", "radicals_formed": "COC1C(N)(C#CS)C1(CO)Sc1cc(C([O])=O)no1 + [CH2]CO", "bond_dissociation_enthalpy_kj_per_mol": 389.6}
{"bond": "C-O", "radicals_formed": "[CH2]COC(=O)c1cc(SC2(CO)C(OC)C2(N)C#CS)on1 + hydroxyl radical, [OH]", "bond_dissociation_enthalpy_kj_per_mol": 400.3}
{"bond": "C-H", "radicals_formed": "[CH2]OC1C(N)(C#CS)C1(CO)Sc1cc(C(=O)OCCO)no1 + hydrogen atom, [H]", "bond_dissociation_enthalpy_kj_per_mol": 409.6}
{"bond": "C-H", "radicals_formed": "CO[C]1C(N)(C#CS)C1(CO)Sc1cc(C(=O)OCCO)no1 + hydrogen atom, [H]", "bond_dissociation_enthalpy_kj_per_mol": 427.8}
{"bond": "N-H", "radicals_formed": "COC1C([NH])(C#CS)C1(CO)Sc1cc(C(=O)OCCO)no1 + hydrogen atom, [H]", "bond_dissociation_enthalpy_kj_per_mol": 397.8}
{"bond": "S-H", "radicals_formed": "COC1C(N)(C#C[S])C1(CO)Sc1cc(C(=O)OCCO)no1 + hydrogen atom, [H]", "bond_dissociation_enthalpy_kj_per_mol": 311.2}
{"bond": "C-H", "radicals_formed": "COC1C(N)(C#CS)C1([CH]O)Sc1cc(C(=O)OCCO)no1 + hydrogen atom, [H]", "bond_dissociation_enthalpy_kj_per_mol": 388.8}
{"bond": "O-H", "radicals_formed": "COC1C(N)(C#CS)C1(C[O])Sc1cc(C(=O)OCCO)no1 + hydrogen atom, [H]", "bond_dissociation_enthalpy_kj_per_mol": 453.4}
{"bond": "C-H", "radicals_formed": "COC1C(N)(C#CS)C1(CO)Sc1[c]c(C(=O)OCCO)no1 + hydrogen atom, [H]", "bond_dissociation_enthalpy_kj_per_mol": 515.3}
{"bond": "C-H", "radicals_formed": "COC1C(N)(C#CS)C1(CO)Sc1cc(C(=O)O[CH]CO)no1 + hydrogen atom, [H]", "bond_dissociation_enthalpy_kj_per_mol": 416.4}
{"bond": "C-H", "radicals_formed": "COC1C(N)(C#CS)C1(CO)Sc1cc(C(=O)OC[CH]O)no1 + hydrogen atom, [H]", "bond_dissociation_enthalpy_kj_per_mol": 388.9}
{"bond": "O-H", "radicals_formed": "COC1C(N)(C#CS)C1(CO)Sc1cc(C(=O)OCC[O])no1 + hydrogen atom, [H]", "bond_dissociation_enthalpy_kj_per_mol": 449.3}